**Enthalpies of isomers, computed (gas phase, 298.15 K, ±0.9 kJ/mol)**

**C9H13NOS**

isomer,ΔH relative to the lowest isomer listed (kJ/mol)
CN(C)C/C(O)=C\c1cccs1,11
CN(C)C/C(O)=C/c1cccs1,0

**C8H14OS**

isomer,ΔH relative to the lowest isomer listed (kJ/mol)
CC(C)(C)/C=C\[C@@H](S)C=O,16
CC(C)(C)/C=C/[C@@H](S)C=O,0